Interaction energies, calculated (gas phase, molecules kept rigid in the shapes that they have in contact, zero with the same shapes far apart, machine-learned potential, ±0.4 kJ/mol):

NC(N)=O and CC(C)C, N···C

| distance (Å) | energy (kJ/mol) |
| --- | --- |
| 3.18 | -5 |
| 3.38 | -11 |
| 3.58 | -12 |
| 3.78 | -11 |
| 3.98 | -10 |
| 4.28 | -7 |
| 4.58 | -5 |
| 5.08 | -3 |
| 5.58 | -2 |
| 6.58 | -1 |
| 7.58 | 0 |
| 9.58 | 0 |

CC(=O)CC#N and Oc1ccccc1, O···H

| distance (Å) | energy (kJ/mol) |
| --- | --- |
| 1.47 | -11 |
| 1.67 | -29 |
| 1.87 | -33 |
| 2.07 | -31 |
| 2.27 | -27 |
| 2.57 | -20 |
| 2.87 | -14 |
| 3.37 | -8 |
| 3.87 | -5 |
| 4.87 | -2 |
| 5.87 | -1 |
| 7.87 | 0 |

FCO[SiH3] and CN(C)C, Si···N

| distance (Å) | energy (kJ/mol) |
| --- | --- |
| 1.89 | -14 |
| 2.09 | -61 |
| 2.29 | -71 |
| 2.49 | -66 |
| 2.69 | -56 |
| 2.99 | -41 |
| 3.29 | -28 |
| 3.79 | -15 |
| 4.29 | -8 |
| 5.29 | -3 |
| 6.29 | -1 |
| 8.29 | 0 |

CN(C)C and CS(C)(=O)=O, N···S

| distance (Å) | energy (kJ/mol) |
| --- | --- |
| 3.39 | -17 |
| 3.59 | -27 |
| 3.79 | -29 |
| 3.99 | -28 |
| 4.19 | -25 |
| 4.49 | -19 |
| 4.79 | -15 |
| 5.29 | -9 |
| 5.79 | -6 |
| 6.79 | -3 |
| 7.79 | -2 |
| 9.79 | -1 |

S=C[C@@H]1CO1 and c1cc[nH]c1, S···N

| distance (Å) | energy (kJ/mol) |
| --- | --- |
| 3.13 | -17 |
| 3.33 | -25 |
| 3.53 | -27 |
| 3.73 | -25 |
| 3.93 | -23 |
| 4.23 | -19 |
| 4.53 | -15 |
| 5.03 | -10 |
| 5.53 | -6 |
| 6.53 | -2 |
| 7.53 | -1 |
| 9.53 | 0 |

COCCS and CC=O, S···C

| distance (Å) | energy (kJ/mol) |
| --- | --- |
| 3.02 | -11 |
| 3.22 | -18 |
| 3.42 | -19 |
| 3.62 | -18 |
| 3.82 | -16 |
| 4.12 | -13 |
| 4.42 | -10 |
| 4.92 | -7 |
| 5.42 | -4 |
| 6.42 | -2 |
| 7.42 | -1 |
| 9.42 | -1 |